Calculated positions (Å), relaxed positions (Å), forces (meV/Å, ±9) and work on the way back, half of force times distance (meV), distorted molecules. Atoms in the order of the SMILES, hydrogens last

CC(=S)CN:

C1: at (1.423, -0.558, 0.640); relaxed (1.395, -0.519, 0.597); force (-302, 2833, -2797); work (120)
C2: at (0.327, 0.533, 0.645); relaxed (0.345, 0.547, 0.617); force (1319, -666, -367); work (12)
S3: at (0.617, 2.012, 1.207); relaxed (0.595, 2.037, 1.207); force (-14, 532, 273); work (7)
C4: at (-0.993, 0.177, 0.027); relaxed (-0.993, 0.148, 0.039); force (159, -1399, 882); work (26)
N5: at (-0.830, -0.150, -1.377); relaxed (-0.834, -0.131, -1.389); force (1186, 2343, -561); work (23)
H6: at (2.382, -0.138, 0.896); relaxed (2.362, -0.126, 0.892); force (94, 80, 366); work (-1)
H7: at (1.496, -0.930, -0.400); relaxed (1.445, -0.960, -0.398); force (-183, -102, 595); work (7)
H8: at (1.113, -1.287, 1.276); relaxed (1.104, -1.314, 1.288); force (-625, -2390, 1805); work (46)
H9: at (-1.687, 0.962, 0.283); relaxed (-1.723, 0.927, 0.267); force (-419, 232, -156); work (5)
H10: at (-1.308, -0.770, 0.513); relaxed (-1.310, -0.778, 0.524); force (-77, 491, -50); work (-2)
H11: at (-0.763, 0.761, -1.889); relaxed (-0.716, 0.737, -1.893); force (155, -1150, 454); work (17)
H12: at (-1.654, -0.551, -1.725); relaxed (-1.668, -0.572, -1.752); force (-1293, -806, -445); work (24)

Sum of the work: 282 meV. Energy above the relaxed shape: 274 meV

CO/C=C/C=C/C=C/c1ccco1:

C1: at (2.497, -4.700, -1.644); relaxed (2.486, -4.680, -1.742); force (1593, -1839, -1828); work (62)
O2: at (2.293, -4.815, -0.235); relaxed (2.300, -4.698, -0.338); force (59, 1899, -512); work (138)
C3: at (1.741, -3.636, 0.292); relaxed (1.708, -3.609, 0.192); force (-60, 356, -3067); work (159)
C4: at (1.345, -2.508, -0.405); relaxed (1.276, -2.512, -0.454); force (537, -1053, -84); work (-14)
C5: at (0.510, -1.528, 0.328); relaxed (0.655, -1.418, 0.255); force (1080, 3339, 30); work (261)
C6: at (0.131, -0.274, -0.261); relaxed (0.193, -0.299, -0.341); force (2022, -1737, -2374); work (179)
C7: at (-0.443, 0.964, 0.398); relaxed (-0.427, 0.789, 0.370); force (7784, -19284, 11276); work (1592)
C8: at (-0.851, 1.870, -0.160); relaxed (-0.889, 1.902, -0.236); force (-7067, 16257, -11604); work (835)
C9: at (-1.521, 3.073, 0.304); relaxed (-1.511, 3.010, 0.437); force (1478, -3584, 5433); work (482)
C10: at (-1.941, 4.240, -0.011); relaxed (-2.028, 4.183, -0.029); force (-3228, 5632, -6723); work (40)
C11: at (-2.543, 4.938, 1.012); relaxed (-2.512, 4.898, 1.110); force (-646, 539, 7388); work (341)
C12: at (-2.235, 4.084, 2.313); relaxed (-2.254, 4.108, 2.181); force (741, 2307, -16859); work (1133)
O13: at (-1.704, 3.049, 1.717); relaxed (-1.646, 2.955, 1.795); force (1764, -3699, 1676); work (290)
H14: at (3.023, -5.606, -2.136); relaxed (2.968, -5.617, -1.997); force (-554, 870, 1801); work (136)
H15: at (3.154, -3.887, -2.010); relaxed (3.123, -3.844, -2.036); force (-533, 49, 845); work (-2)
H16: at (1.592, -4.724, -2.231); relaxed (1.528, -4.604, -2.259); force (-767, 623, 302); work (58)
H17: at (1.599, -3.666, 1.322); relaxed (1.607, -3.711, 1.264); force (-327, -565, 1527); work (-33)
H18: at (1.725, -2.354, -1.478); relaxed (1.380, -2.417, -1.527); force (-1240, -107, 1756); work (174)
H19: at (0.564, -1.637, 1.487); relaxed (0.557, -1.514, 1.332); force (-714, 148, -2115); work (176)
H20: at (0.480, -0.173, -1.498); relaxed (0.286, -0.199, -1.419); force (-1338, -259, 3550); work (273)
H21: at (-0.373, 0.576, 1.543); relaxed (-0.524, 0.698, 1.446); force (-778, 2149, -2246); work (299)
H22: at (-0.790, 1.938, -1.313); relaxed (-0.801, 2.006, -1.311); force (40, -407, 1673); work (-12)
H23: at (-2.127, 4.626, -1.122); relaxed (-2.055, 4.491, -1.059); force (865, -981, 2466); work (175)
H24: at (-3.143, 5.891, 1.238); relaxed (-2.985, 5.863, 1.130); force (1288, -1421, -1495); work (202)
H25: at (-2.470, 4.254, 3.181); relaxed (-2.431, 4.214, 3.234); force (-2002, 765, 9187); work (189)

Sum of the work: 7134 meV. Energy above the relaxed shape: 6955 meV

C/C=C/C=C\C=C/O:

C1: at (1.277, -2.576, 2.005); relaxed (1.270, -2.574, 2.032); force (-478, 719, 1493); work (23)
C2: at (0.600, -2.179, 0.756); relaxed (0.613, -2.163, 0.756); force (161, 1089, -226); work (10)
C3: at (0.311, -0.901, 0.419); relaxed (0.312, -0.898, 0.427); force (-183, -892, -196); work (-2)
C4: at (-0.342, -0.557, -0.832); relaxed (-0.325, -0.539, -0.823); force (651, 3446, 1958); work (45)
C5: at (-0.652, 0.740, -1.200); relaxed (-0.662, 0.709, -1.217); force (-652, -3065, -2398); work (71)
C6: at (-0.428, 1.915, -0.514); relaxed (-0.452, 1.928, -0.466); force (611, 2128, 2671); work (71)
C7: at (-0.781, 3.163, -0.896); relaxed (-0.796, 3.157, -0.884); force (-275, -64, -724); work (-2)
O8: at (-1.367, 3.497, -2.091); relaxed (-1.390, 3.483, -2.060); force (235, 365, 697); work (6)
H9: at (0.619, -3.235, 2.589); relaxed (0.636, -3.259, 2.596); force (271, -37, -126); work (2)
H10: at (1.500, -1.710, 2.675); relaxed (1.484, -1.710, 2.659); force (-213, -499, -656); work (7)
H11: at (2.205, -3.083, 1.838); relaxed (2.207, -3.097, 1.837); force (479, -431, -195); work (4)
H12: at (0.376, -2.967, 0.067); relaxed (0.367, -2.952, 0.051); force (-210, -338, -375); work (1)
H13: at (0.559, -0.129, 1.127); relaxed (0.556, -0.108, 1.129); force (41, 239, 63); work (3)
H14: at (-0.543, -1.323, -1.471); relaxed (-0.545, -1.359, -1.495); force (-651, -1959, -1731); work (57)
H15: at (-1.135, 0.815, -2.210); relaxed (-1.134, 0.788, -2.191); force (428, -53, 905); work (10)
H16: at (0.009, 1.863, 0.510); relaxed (0.014, 1.874, 0.505); force (-323, 71, -965); work (2)
H17: at (-0.649, 4.057, -0.304); relaxed (-0.614, 4.034, -0.283); force (182, -222, 114); work (7)
H18: at (-1.579, 2.705, -2.571); relaxed (-1.541, 2.687, -2.573); force (-75, -500, -309); work (3)

Sum of the work: 316 meV. Energy above the relaxed shape: 307 meV